# Isomers, calculated (isolated molecules, 298.15 K)

## C12H23N3 (±0.2 kcal/mol)

isomer	enthalpy above the lowest of these (kcal/mol)
C1CC[C@@]23CCCC[C@@H]2NCN[C@H]3NC1	1.8
C1CC[C@@]23CCCC[C@H]2NCN[C@H]3NC1	0.0
C1CC[C@@]23CCCC[C@@H]2NCN[C@@H]3NC1	7.0
C1CC[C@@]23CCCC[C@H]2NCN[C@@H]3NC1	7.8

## C6H13F (±0.3 kcal/mol)

isomer	enthalpy above the lowest of these (kcal/mol)
CCCC(C)(C)F	0.0
CCC(C)(C)CF	5.9
CCCC[C@@H](C)F	4.3
CC(C)C[C@@H](C)F	3.0

## C9H4F4O2 (±0.7 kcal/mol)

isomer	enthalpy above the lowest of these (kcal/mol)
O=C(C(=O)C(F)(F)F)c1ccc(F)cc1	18.5
O=C(F)C(=O)c1ccc(C(F)(F)F)cc1	0.0

## C9H8O3 (±0.2 kcal/mol)

isomer	enthalpy above the lowest of these (kcal/mol)
O=C(O)c1cccc(/C=C/O)c1	0.2
O=C(O)c1cccc(/C=C\O)c1	0.0

## C8H13NO3 (±0.2 kcal/mol)

isomer	enthalpy above the lowest of these (kcal/mol)
COC(=O)[C@@H]1CC[C@H](C(N)=O)C1	0.0
COC(=O)[C@@H]1CC[C@@H](C(N)=O)C1	1.6

## C4H7ClOS (±0.17 kcal/mol)

isomer	enthalpy above the lowest of these (kcal/mol)
CS/C=C\OCCl	0.6
CS/C=C/OCCl	0.0